## Geometry (calculated, isolated molecules, Å, at the energy minimum)

32
C10H19NO2
H 2.03 -3.14 0.09
H 1.52 -1.38 1.87
C -0.48 0.80 0.38
H 2.58 -2.81 -1.56
H 0.45 -3.86 -2.47
C -0.48 1.88 1.17
H -1.96 6.05 1.54
C 0.57 -2.14 -1.17
H -0.10 -4.17 -0.82
H -1.08 0.82 -0.52
H -1.12 -3.26 -1.94
H 0.06 2.01 2.09
C 2.00 -2.41 -0.73
H -1.83 5.32 -0.08
H 1.66 0.38 1.94
H -1.28 -1.42 -0.34
H 1.15 -1.50 -3.15
C 0.96 -0.45 1.84
H 2.48 -1.50 -0.38
H 0.27 -0.43 2.69
H -3.11 4.80 1.01
C -0.26 -1.58 0.01
C -1.18 4.08 1.52
H 1.01 -0.18 -1.99
N 0.27 -0.35 0.57
C 0.57 -1.12 -2.31
C -2.08 5.14 0.96
C -0.09 -3.43 -1.63
H -0.31 -2.34 0.79
H -0.45 -0.93 -2.66
O -1.25 2.96 0.76
O -0.50 4.18 2.51
SMILES: CC(=O)O/C=C/N(C)CC(C)(C)C

41
C13H21ClN6
H 2.87 3.02 -1.07
H -0.60 -3.88 -1.14
H -4.53 -1.46 0.72
C 0.60 -1.12 0.33
N -0.59 -2.89 -0.90
C 2.20 2.45 -0.43
H -2.69 0.69 3.70
H -0.18 -0.97 1.09
N -0.74 -0.69 -1.77
H -1.65 -0.62 -1.33
C 0.31 -0.19 -0.87
H 0.38 3.24 -1.19
H 0.20 1.34 0.65
H -1.37 -2.39 -2.77
H 1.22 -0.16 -1.46
H 2.03 3.04 0.47
H -1.91 1.48 -1.51
H -1.59 2.70 -0.27
N -3.19 -0.03 0.07
H 2.72 -1.40 0.39
H 1.51 -2.77 -0.67
C -2.33 0.90 0.50
Cl 2.00 -1.64 2.60
H 3.86 1.31 -0.15
C -2.83 0.48 2.65
C -1.51 1.64 -0.51
H 0.61 -3.23 0.78
C -0.56 -2.08 -2.11
H 3.40 0.46 1.78
C 2.51 0.56 1.16
C 1.97 -0.86 0.97
C -3.84 -0.69 1.04
N -3.70 -0.48 2.34
C 0.87 2.27 -1.15
H 1.02 1.94 -2.18
C -0.02 1.26 -0.42
H 0.40 -2.18 -2.65
N -2.12 1.20 1.79
N 2.86 1.19 -0.11
H 1.81 1.17 1.73
C 0.59 -2.59 -0.10
SMILES: Cl[C@@H]1CNCC[C@@H](Cc2ncncn2)[C@@H]2NCNC[C@H]21

33
C14H15NO2S
O 0.12 2.32 -0.86
S 0.32 1.28 -1.83
H -2.04 0.14 -3.27
C -3.39 0.47 -0.08
C -3.24 0.39 -1.57
H 2.32 1.08 2.94
H -1.54 -1.38 0.03
C 0.22 -0.57 0.84
H 2.66 -2.89 1.36
C 0.92 -1.77 0.75
C -0.80 -0.11 -1.46
C 1.92 0.28 2.32
H -3.92 -0.43 0.27
C -1.05 -0.40 0.04
H -4.03 1.31 0.18
C 2.62 -0.92 2.22
N 4.86 -1.24 3.48
H -1.66 1.61 0.50
H -2.15 0.41 1.69
C 1.96 0.65 -1.64
H 2.09 -0.21 -2.29
H -4.13 0.53 -2.17
C 3.86 -1.10 2.92
C -2.04 0.60 0.62
H 2.16 0.40 -0.60
H 0.21 1.40 1.70
H 0.53 -2.58 0.15
C -2.08 0.15 -2.19
C 2.12 -1.95 1.43
H 2.60 1.46 -1.97
O 0.15 1.56 -3.23
C 0.73 0.45 1.64
H -0.29 -0.96 -1.92
SMILES: CS(=O)(=O)[C@@H]1C=CCC[C@@H]1c1ccc(C#N)cc1

33
C14H15NO2S
H 1.28 1.70 -0.66
C 0.07 -0.12 0.99
H 2.47 -1.99 3.46
C -0.02 -1.71 -2.17
C 1.89 -1.41 2.74
H 0.13 1.51 2.40
S 0.19 -2.42 -0.56
C -1.74 2.34 -2.04
C -2.34 3.15 -3.06
H 0.35 -0.43 3.83
C 1.22 -0.17 3.22
H 1.89 0.38 3.88
C -0.56 0.76 -0.06
H -2.54 0.00 0.27
O -1.12 -2.62 0.01
H -0.66 -0.84 -2.13
H 0.96 -1.47 -2.58
C 0.79 0.71 2.06
H -3.59 1.42 -1.46
C -2.53 1.48 -1.28
H 1.73 -0.68 -0.31
C 1.05 -1.15 0.41
H 2.36 -2.75 1.18
C -0.36 2.42 -1.81
H 0.24 3.10 -2.40
H 1.67 1.19 1.61
C 0.21 1.63 -0.83
H -0.49 -2.50 -2.76
N -2.82 3.81 -3.89
H -0.73 -0.68 1.48
C 1.84 -1.85 1.48
O 1.08 -3.53 -0.71
C -1.93 0.69 -0.30
SMILES: CS(=O)(=O)[C@@H]1C=CCC[C@H]1c1ccc(C#N)cc1

25
C10H11N3O
H -1.60 2.20 -2.51
N -4.14 -2.25 2.34
C 1.05 -1.02 1.69
H -0.79 1.11 -3.41
C -0.70 -2.09 2.99
H 1.64 0.64 -2.94
C 0.64 -1.76 2.80
C 1.62 1.36 -2.11
H -1.01 -2.67 3.85
H 2.56 1.91 -2.14
O 2.69 0.35 -0.23
N -0.81 1.57 -2.51
C 0.44 2.31 -2.30
H 1.38 -2.08 3.52
H 2.09 -0.77 1.55
H -0.35 0.42 -1.00
N 0.42 0.14 -0.39
C -1.63 -1.67 2.04
H 0.32 2.92 -1.40
C 1.65 0.57 -0.81
C 0.11 -0.60 0.75
H 0.67 2.99 -3.12
H -1.98 -0.61 0.21
C -3.02 -2.00 2.21
C -1.24 -0.93 0.93
SMILES: N#Cc1cccc(NC(=O)CCN)c1

20
C6H14
H 1.33 0.71 0.19
H 2.83 -2.00 0.35
H -3.14 2.19 1.37
H 0.79 -0.66 1.12
H -3.39 0.63 0.59
C -2.75 1.51 0.61
H -1.25 0.65 1.89
H -1.34 -0.72 -0.19
H -0.69 2.03 0.96
C -1.31 1.13 0.91
H -0.79 0.66 -1.12
H 0.69 -2.04 -0.96
C 2.75 -1.51 -0.61
C -0.73 0.19 -0.14
C 1.31 -1.13 -0.91
H 1.24 -0.66 -1.89
H 3.15 -2.18 -1.37
C 0.72 -0.19 0.14
H 3.38 -0.62 -0.59
H -2.83 2.01 -0.36
SMILES: hexane (CCCCCC)